**Electron affinities of radicals, calculated (gas phase, 298.15 K, ±0.6 kcal/mol)**

{"radical": "N#Cc1ccc(C2C(=O)[N]C(=O)C2Br)cc1", "anion": "N#Cc1ccc(C2C(=O)[N-]C(=O)C2Br)cc1", "electron_affinity_kcal_per_mol": 111.8}
{"radical": "N#Cc1ccc(C2[C](Br)C(=O)NC2=O)cc1", "anion": "N#Cc1ccc(C2C(=O)NC(=O)[C-]2Br)cc1", "electron_affinity_kcal_per_mol": 66.9}